## Computed reaction enthalpies from bond strengths (gas phase, 298.15 K, bond dissociation enthalpies in kJ/mol, from a machine-learned potential, ±2 kJ/mol)

C=CC(C=O)C(=O)O + water, O -> C=CC(O)C=O + formic acid, O=CO
Broken: C-C in C=CC(C=O)C(=O)O 289.3, O-H in water, O 496.4
Formed: C-O in C=CC(O)C=O 319.4, C-H in formic acid, O=CO 411.6
ΔH = 785.7 - 731.0 = 54.7 kJ/mol